Relaxed molecules: calculated positions (bohr); atoms in the order of the SMILES, hydrogens last

atom x y z
O1 6.609 2.812 4.296
C2 4.852 1.443 4.730
O3 4.262 0.671 7.090
C4 3.077 0.312 2.809
C5 3.408 1.442 0.246
C6 1.538 2.151 -1.298
O7 1.992 3.145 -3.646
C8 -1.242 1.938 -0.856
C9 -2.398 -0.208 -2.375
C10 -5.211 -0.860 -1.946
C11 -4.505 -3.675 -2.260
C12 -1.747 -2.956 -1.634
H13 5.503 1.425 8.195
H14 3.470 -1.718 2.805
H15 1.161 0.508 3.525
H16 5.344 1.709 -0.371
H17 3.786 3.223 -3.910
H18 -2.116 3.727 -1.403
H19 -1.634 1.638 1.143
H20 -2.038 0.083 -4.383
H21 -5.760 -0.449 -0.002
H22 -6.601 -0.051 -3.227
H23 -4.691 -4.270 -4.221
H24 -5.444 -5.044 -1.050
H25 -1.388 -3.092 0.392
H26 -0.231 -3.904 -2.650

Bonds of each atom but hydrogen, with their lengths:
O1: C2 2.269
C2: O1 2.269, O3 2.552, C4 2.850
O3: C2 2.552, H13 1.825
C4: C2 2.850, C5 2.821, H14 2.068, H15 2.055
C5: C4 2.821, C6 2.527, H16 2.049
C6: C5 2.527, O7 2.590, C8 2.823
O7: C6 2.590, H17 1.815
C8: C6 2.823, C9 2.872, H18 2.065, H19 2.059
C9: C8 2.872, C10 2.919, C12 2.920, H20 2.061
C10: C9 2.919, C11 2.919, H21 2.061, H22 2.056
C11: C10 2.919, C12 2.918, H23 2.058, H24 2.054
C12: C9 2.920, C11 2.918, H25 2.062, H26 2.057

Double bonds: O1=C2, C5=C6

SMILES: O=C(O)C/C=C(/O)CC1CCC1

atom x y z
F1 2.612 -4.832 1.540
C2 2.412 -2.308 1.565
F3 2.241 -1.607 3.994
F4 4.600 -1.388 0.679
C5 0.203 -1.393 0.053
B6 -0.161 1.532 -0.024
C7 -2.380 2.780 -1.509
Cl8 -4.461 0.654 -3.113
H9 -1.516 -2.273 0.789
H10 0.379 -2.107 -1.877
H11 1.236 2.932 1.048
H12 -1.637 4.091 -2.917
H13 -3.531 3.915 -0.228

Bonds of each atom but hydrogen, with their lengths:
F1: C2 2.532
C2: F1 2.532, F3 2.534, F4 2.534, C5 2.829
F3: C2 2.534
F4: C2 2.534
C5: C2 2.829, B6 2.949, H9 2.067, H10 2.065
B6: C5 2.949, C7 2.947, H11 2.250
C7: B6 2.947, Cl8 3.380, H12 2.062, H13 2.063
Cl8: C7 3.380

SMILES: FC(F)(F)CBCCl